Isomers (computed, isolated molecules, 298.15 K):

C13H14 (±1 kJ/mol):

isomer,relative enthalpy (kJ/mol)
C#CC/C=C\CCc1ccccc1,2.5
C#CC/C=C/CCc1ccccc1,0.0

C11H11BrO2 (±1 kJ/mol):

isomer,relative enthalpy (kJ/mol)
CC(=O)Oc1cccc(/C=C\CBr)c1,1.1
CC(=O)Oc1cccc(/C=C/CBr)c1,0.0

C8H13NO2S (±0.9 kJ/mol):

isomer,relative enthalpy (kJ/mol)
CC(=O)N[C@]12OCC[C@@H]1CCS2,61.6
CC(=O)N[C@]12OCC[C@H]1CCS2,0.0

C5H8F3NO2 (±0.9 kJ/mol):

isomer,relative enthalpy (kJ/mol)
CC/C(COC(F)(F)F)=N/O,0.9
CC/C(COC(F)(F)F)=N\O,0.0

C14H21N5O4 (±1.4 kJ/mol):

isomer,relative enthalpy (kJ/mol)
CN(C)c1cccc(C=O)c1NO[C@H](C[N+](=O)[O-])[C@H]1NC[C@H]1N,9.7
CN(C)c1cccc(C=O)c1NO[C@H](C[N+](=O)[O-])[C@H]1NC[C@@H]1N,6.1
CN(C)c1cccc(C=O)c1NO[C@H](C[N+](=O)[O-])[C@@H]1NC[C@H]1N,1.9
CN(C)c1cccc(C=O)c1NO[C@H](C[N+](=O)[O-])[C@@H]1NC[C@@H]1N,0.0

C7H11NO2 (±0.8 kJ/mol):

isomer,relative enthalpy (kJ/mol)
C=CC/N=C\CC(=O)OC,13.8
C=CC/N=C/CC(=O)OC,0.0

C5H6F3NO2 (±2 kJ/mol):

isomer,relative enthalpy (kJ/mol)
OC/C=C/C=N/OC(F)(F)F,292.0
OC/N=C/C=C/OC(F)(F)F,193.8
N#CC[C@H](O)[C@@H](O)C(F)(F)F,100.3
NC(=O)[C@H](O)/C=C/C(F)(F)F,71.0
NC(=O)C/C(O)=C\C(F)(F)F,39.1
NC(=O)/C=C(\O)CC(F)(F)F,0.0

C10H19N (±0.9 kJ/mol):

isomer,relative enthalpy (kJ/mol)
C1CC[C@H]2CNCCC[C@H]2C1,1.6
C1CC[C@H]2CNCCC[C@@H]2C1,0.0